Reaction enthalpies from bond strengths (computed, gas phase, 298.15 K, bond dissociation enthalpies in kJ/mol, machine-learned potential, ±2 kJ/mol):

NC(O)CC=O + chlorine, ClCl → NCl + O=CCC(O)Cl; broken N-C in NC(O)CC=O 371.4, Cl-Cl in chlorine, ClCl 242.0; formed N-Cl in NCl 256.4, C-Cl in O=CCC(O)Cl 345.0; ΔH 613.4 - 601.4 = 12.0 kJ/mol

CC(=O)CCC(N)=O + hydrogen sulfide, S → NC(=O)CS + acetone, CC(C)=O; broken C-C in CC(=O)CCC(N)=O 346.9, S-H in hydrogen sulfide, S 380.5; formed C-S in NC(=O)CS 299.2, C-H in acetone, CC(C)=O 403.2; ΔH 727.4 - 702.4 = 25.0 kJ/mol